Reaction thermochemistry (computed, gas phase, 298.15 K, machine-learned potential, ±0.7 kcal/mol):

reaction	type	reaction enthalpy (kcal/mol)	ΔG (kcal/mol)	log10 K
C1COC2SCNCC2C1 + ClCl → ClC1NCC2CCCOC2S1 + Cl	chlorination of a saturated carbon	-30.5	-30.0	22.0
C1COC2SCNCC2C1 + OO → O=S1CNCC2CCCOC21 + O	oxidation of the sulfur atom with hydrogen peroxide	-52.0	-50.6	37.1
CC(CN)CCC(F)(F)F + C → CC(C)CCC(F)(F)F + CN	exchange of groups with methane	4.3	2.4	-1.8
CC(CN)CCC(F)(F)F + ClCl → CC(CN)CC(Cl)C(F)(F)F + Cl	chlorination of a saturated carbon	-26.6	-25.4	18.6
c1cnc2c(n1)OCO2 + ClCl → Clc1cnc2c(n1)OCO2 + Cl	chlorination of the aromatic ring	-28.1	-28.0	20.6
c1cnc2c(n1)OCO2 + O[N+](=O)[O-] → O=[N+]([O-])c1cnc2c(n1)OCO2 + O	nitration of the aromatic ring with nitric acid	-26.2	-25.4	18.6
C=CCCC(C=C)C(=C)C + C=CC=C → C=CC(CCC1CC=CCC1)C(=C)C	Diels-Alder reaction with 1,3-butadiene	-38.9	-24.2	17.8
C=CCCC(C=C)C(=C)C + Cl → C=CC(CCC(C)Cl)C(=C)C	addition of hydrogen chloride to the C=C bond	-17.9	-6.8	5.0
NCC(CO)OP(=O)(O)O + C → CCO + NCCOP(=O)(O)O	exchange of groups with methane	7.4	4.9	-3.6
NCC(CO)OP(=O)(O)O + C → CC(CO)OP(=O)(O)O + CN	exchange of groups with methane	7.4	5.2	-3.8
CC(C)(C)C(C)(C)C[N+](=O)[O-] + C → CC(C)(C)C(C)(C)C + C[N+](=O)[O-]	exchange of groups with methane	4.1	2.1	-1.5
CC(C)(C)C(C)(C)C[N+](=O)[O-] + C → CC(C)(C)C + CC(C)C[N+](=O)[O-]	exchange of groups with methane	-1.9	-4.5	3.3
COC(=O)CN=CSC + C → CCN=CSC + COC=O	exchange of groups with methane	6.3	4.2	-3.1
COC(=O)CN=CSC + O → CO + CSC=NCC(=O)O	hydrolysis of the C(=O)-O bond	4.4	3.1	-2.3
CC(=O)OC(N)C(=O)OCC(N)=O + O → CC(=O)OC(N)C(=O)OCC(=O)O + N	hydrolysis of the C(=O)-N bond	3.8	3.5	-2.6
CC(=O)OC(N)C(=O)OCC(N)=O + C → CC(=O)OCC(N)=O + CC(=O)OCN	exchange of groups with methane	2.4	-2.4	1.7